# Conformers (computed, gas phase, atoms numbered as in the SMILES, hydrogens last, machine-learned potential, ±0.4 kJ/mol)

## CC/C=C(\O)CN

| conformer | shape | relative energy (kJ/mol) |
| --- | --- | --- |
| 1 | C1-C2-C3-C4 -122°; C3-C4-O5-H14 163°; C3-C4-C6-N7 -140°; C4-C6-N7-H17 77°; hydrogen bond O5-H···N7 2.08 Å | 0.0 |
| 2 | C1-C2-C3-C4 110°; C3-C4-O5-H14 163°; C3-C4-C6-N7 -140°; C4-C6-N7-H17 77°; hydrogen bond O5-H···N7 2.08 Å | 0.1 |
| 3 | C1-C2-C3-C4 -8°; C3-C4-O5-H14 163°; C3-C4-C6-N7 -141°; C4-C6-N7-H17 78°; hydrogen bond O5-H···N7 2.05 Å | 10.4 |
| 4 | C1-C2-C3-C4 -113°; C3-C4-O5-H14 2°; C3-C4-C6-N7 -118°; C4-C6-N7-H17 58° | 10.8 |
| 5 | C1-C2-C3-C4 -102°; C3-C4-O5-H14 -1°; C3-C4-C6-N7 119°; C4-C6-N7-H17 59° | 11.0 |

## CC/C=C(/O)CNC(C)=O

| conformer | shape | relative energy (kJ/mol) |
| --- | --- | --- |
| 1 | C1-C2-C3-C4 113°; C3-C4-O5-H17 -174°; C3-C4-C6-N7 113°; C4-C6-N7-C8 77°; C6-N7-C8-C9 180°; hydrogen bond O5-H···O10 1.85 Å | 0.0 |
| 2 | C1-C2-C3-C4 116°; C3-C4-O5-H17 174°; C3-C4-C6-N7 -113°; C4-C6-N7-C8 -78°; C6-N7-C8-C9 -178°; hydrogen bond O5-H···O10 1.84 Å | 0.1 |
| 3 | C1-C2-C3-C4 114°; C3-C4-O5-H17 3°; C3-C4-C6-N7 -110°; C4-C6-N7-C8 89°; C6-N7-C8-C9 -173° | 7.3 |
| 4 | C1-C2-C3-C4 108°; C3-C4-O5-H17 -4°; C3-C4-C6-N7 110°; C4-C6-N7-C8 -97°; C6-N7-C8-C9 174° | 9.1 |